Isomers (computed, isolated molecules, 298.15 K)

C11H14N2 (±1 kJ/mol):

isomer	enthalpy above the lowest of these (kJ/mol)
NC/C=C\C=N/Cc1ccccc1	24
NC/C=C\C=N\Cc1ccccc1	9
NC/C=C/C=N/Cc1ccccc1	0
NC/C=C/C=N\Cc1ccccc1	13

C10H14O2 (±0.9 kJ/mol):

isomer	enthalpy above the lowest of these (kJ/mol)
C#C/C=C\CO[C@H](C=C)COC	0
C#C/C=C/CO[C@H](C=C)COC	0

C9H11ClO3 (±2 kJ/mol):

isomer	enthalpy above the lowest of these (kJ/mol)
OCCC(O)(O)c1ccc(Cl)cc1	1
COC(=O)CC[C@H](Cl)c1ccco1	54
OC(O)(CCCl)Oc1ccccc1	0
OC(O)[C@H](O)Cc1ccc(Cl)cc1	2
O=C(Cc1ccco1)C[C@H](O)CCl	84
ClCOCOCOc1ccccc1	116
OCOCOCc1ccc(Cl)cc1	90

C7H12BrClFN (±0.9 kJ/mol):

isomer	enthalpy above the lowest of these (kJ/mol)
N[C@H]1CC[C@@H](Br)C[C@H]1[C@H](F)Cl	4
N[C@H]1CC[C@H](Br)C[C@H]1[C@H](F)Cl	3
N[C@H]1CC[C@H](Br)C[C@@H]1[C@H](F)Cl	0
N[C@H]1CC[C@H](Br)C[C@H]1[C@@H](F)Cl	3